Conformers of C=Cc1cc(OCn2ccc(C)n2)nnn1 (calculated, gas phase, atoms numbered as in the SMILES, hydrogens last, ±0.004 eV):

| conformer | shape | relative energy (eV) |
| --- | --- | --- |
| 1 | C1-C2-C3-C4 179°; C4-C5-O6-C7 -177°; C5-O6-C7-N8 81°; O6-C7-N8-C9 -94° | 0.000 |
| 2 | C1-C2-C3-C4 -177°; C4-C5-O6-C7 -178°; C5-O6-C7-N8 82°; O6-C7-N8-C9 -92° | 0.001 |
| 3 | C1-C2-C3-C4 0°; C4-C5-O6-C7 175°; C5-O6-C7-N8 -81°; O6-C7-N8-C9 93° | 0.033 |